Conformers, computed (gas phase, atoms numbered as in the SMILES, hydrogens last, machine-learned potential, ±0.4 kJ/mol)

C=C[C@@H]1CC[C@@H]1[C@@H]1CO1

conformer: shape | energy above the lowest (kJ/mol)
1: C1-C2-C3-C4 -131°; C5-C6-C7-C8 40° | 0.00
2: C1-C2-C3-C4 -131°; C5-C6-C7-C8 36° | 0.99
3: C1-C2-C3-C4 -2°; C5-C6-C7-C8 45° | 3.52
4: C1-C2-C3-C4 -137°; C5-C6-C7-C8 158° | 5.43

C=C[C@@H]1CC[C@@H]1[C@H]1CO1

1: C1-C2-C3-C4 -13°; C5-C6-C7-C8 106° | 0.00
2: C1-C2-C3-C4 -6°; C5-C6-C7-C8 103° | 1.52
3: C1-C2-C3-C4 -7°; C5-C6-C7-C8 -16° | 2.16
4: C1-C2-C3-C4 -137°; C5-C6-C7-C8 98° | 2.52
5: C1-C2-C3-C4 -134°; C5-C6-C7-C8 -145° | 4.94

C=C[C@@H]1CC[C@H]1[C@@H]1CO1

1: C1-C2-C3-C4 -128°; C5-C6-C7-C8 132° | 0.00
2: C1-C2-C3-C4 116°; C5-C6-C7-C8 132° | 1.22
3: C1-C2-C3-C4 -11°; C5-C6-C7-C8 -107° | 5.31
4: C1-C2-C3-C4 179°; C5-C6-C7-C8 -105° | 13.36

C=C[C@@H]1CC[C@H]1[C@H]1CO1

1: C1-C2-C3-C4 -132°; C5-C6-C7-C8 -29° | 0.00
2: C1-C2-C3-C4 -131°; C5-C6-C7-C8 -157° | 3.68
3: C1-C2-C3-C4 -128°; C5-C6-C7-C8 78° | 9.87

C=C[C@@H]1CC[C@@H]1CC

1: C1-C2-C3-C4 -136°; C5-C6-C7-C8 -176° | 0.00
2: C1-C2-C3-C4 -136°; C5-C6-C7-C8 69° | 1.25
3: C1-C2-C3-C4 -126°; C5-C6-C7-C8 179° | 3.13
4: C1-C2-C3-C4 -64°; C5-C6-C7-C8 73° | 11.92

C=C[C@@H]1CC[C@H]1CC

1: C1-C2-C3-C4 -132°; C5-C6-C7-C8 -69° | 0.00
2: C1-C2-C3-C4 -126°; C5-C6-C7-C8 174° | 0.29
3: C1-C2-C3-C4 112°; C5-C6-C7-C8 175° | 2.99
4: C1-C2-C3-C4 -132°; C5-C6-C7-C8 51° | 4.89